Computed loss of hydrogen from the alcohol by substituent (gas phase, 298.15 K, machine-learned potential, ±0.6 kcal/mol)

| substituent | molecule | product | reaction enthalpy (kcal/mol) |
| --- | --- | --- | --- |
| cyclobutyl | COC(CO)CC1CCC1 | COC(C=O)CC1CCC1 + [H][H] | 19.1 |
| cyanomethyl | COC(CO)CCC#N | COC(C=O)CCC#N + [H][H] | 19.1 |
| H | COC(C)CO | COC(C)C=O + [H][H] | 20.2 |
| difluoromethyl | COC(CO)CC(F)F | COC(C=O)CC(F)F + [H][H] | 20.5 |
| trifluoromethoxy | COC(CO)COC(F)(F)F | COC(C=O)COC(F)(F)F + [H][H] | 21.4 |